Enthalpies of isomers of C7H13NO3 (computed, isolated molecules, 298.15 K, machine-learned potential, ±0.9 kJ/mol)

isomer,enthalpy above the lowest of these (kJ/mol)
CC(=O)O[C@H]1CO[C@H](CN)C1,0
CC(=O)O[C@H]1CO[C@@H](CN)C1,3